**Reaction enthalpies from bond strengths, calculated (isolated molecules, 298.15 K, bond dissociation enthalpies in kJ/mol, ±2 kJ/mol)**

O=C(O)CCC(=O)NO + N (ammonia) -> NO (hydroxylamine) + O=CCCC(=O)NO; broken O-C in O=C(O)CCC(=O)NO 464.2, N-H in N (ammonia) 448.6; formed O-N in NO (hydroxylamine) 265.9, C-H in O=CCCC(=O)NO 380.2; ΔH 912.8 - 646.1 = 266.7 kJ/mol

CC(=O)CCP(C)(C)=O + Cl (hydrogen chloride) -> CCl (chloromethane) + CP(C)(=O)CCC=O; broken C-C in CC(=O)CCP(C)(C)=O 360.9, Cl-H in Cl (hydrogen chloride) 431.1; formed C-Cl in CCl (chloromethane) 349.7, C-H in CP(C)(=O)CCC=O 377.0; ΔH 792.0 - 726.7 = 65.3 kJ/mol

O=C(O)Cc1cnco1 + N (ammonia) -> NCC(=O)O (glycine) + c1cocn1; broken C-C in O=C(O)Cc1cnco1 451.8, N-H in N (ammonia) 448.6; formed C-N in NCC(=O)O (glycine) 344.9, C-H in c1cocn1 508.3; ΔH 900.4 - 853.2 = 47.2 kJ/mol

C#CCCC(=O)S + S (hydrogen sulfide) -> C#CCCS + O=CS; broken C-C in C#CCCC(=O)S 343.2, S-H in S (hydrogen sulfide) 380.5; formed C-S in C#CCCS 316.6, C-H in O=CS 362.1; ΔH 723.7 - 678.7 = 45.0 kJ/mol

C#CC=CC(=O)COC(F)(F)F + ClCl (chlorine) -> O=C(Cl)COC(F)(F)F + C#CC=CCl; broken C-C in C#CC=CC(=O)COC(F)(F)F 415.6, Cl-Cl in ClCl (chlorine) 242.0; formed C-Cl in O=C(Cl)COC(F)(F)F 349.9, C-Cl in C#CC=CCl 404.0; ΔH 657.6 - 753.9 = -96.3 kJ/mol